**Computed geometry (gas phase, Å, at the energy minimum)**

**COC(=O)[C@@H]1N[C@H]1[C@H]1CO1, C6H9NO3**

Rotational constants (GHz): 2.861, 0.719, 0.641

19
C6H9NO3
H 3.1187 -0.7887 2.6827
C -2.2160 -0.1569 -1.1122
C 2.6506 0.0966 2.2695
H -1.2699 1.3742 0.1178
O -2.8291 -1.0329 -0.1651
N -0.0402 0.9621 -1.6275
H -2.8775 -2.0355 -2.0395
H -1.3005 -2.1660 -1.1104
H 3.3969 0.7901 1.8931
H 0.5062 -0.9831 -0.8322
H 2.0416 0.5961 3.0178
H -2.9231 0.4240 -1.6950
C 1.1884 0.5926 0.5271
C -2.1992 -1.6014 -1.3171
H 0.3529 1.8700 -1.3941
C 0.3226 0.0406 -0.5471
O 1.8237 -0.3723 1.1954
O 1.2982 1.7714 0.7629
C -1.0442 0.6191 -0.6264

**COC(=O)[C@@H]1N[C@@H]1CCO, C6H11NO3**

Rotational constants (GHz): 1.711, 1.197, 0.847

21
C6H11NO3
H 1.9267 -1.4211 -1.0573
C 1.1742 -0.6432 -1.1267
H -0.9069 -0.3067 -1.5146
C -0.9325 1.9013 2.1442
H -1.8152 1.3554 1.8224
H 2.3105 0.5761 0.3583
H -0.0191 -2.9263 -0.2182
O -0.9684 -1.4490 0.8887
H -0.1937 -1.6680 -2.3788
C -0.2138 -1.1425 -1.4207
C 1.4387 0.5632 -0.2794
O 0.2388 1.3027 1.5706
H -0.1344 -1.1425 1.2508
H -1.6759 -2.5177 -0.6557
C 0.2663 1.3174 0.2318
H 0.9128 1.0919 -2.1418
C -0.7209 -2.0964 -0.3502
O -0.5634 1.8538 -0.4593
N 1.6895 0.5870 -1.7188
H -0.8007 1.8240 3.2169
H -1.0125 2.9404 1.8378